## Calculated enthalpies of isomers (isolated molecules, 298.15 K)

### C11H24N2OS (±0.7 kcal/mol)

isomer: ΔH relative to the lowest isomer listed (kcal/mol)
CSCNC(=O)[C@@H](CN(C)C)C(C)(C)C: 0.0
CC(C)(CCN)[C@@](C)(NO)[C@H]1CCCS1: 40.8

### C10H16O (±0.5 kcal/mol)

CC(=O)[C@@H]1CC[C@@H]2CCC[C@@H]21: 0.0
C1C[C@@H]2CO[C@H]3CCC[C@@]23C1: 7.3

### C6H7F2N5O2 (±0.2 kcal/mol)

CO/C(=N/O)C(F)(F)/C=C\c1nnn[nH]1: 0.0
CO/C(=N\O)C(F)(F)/C=C\c1nnn[nH]1: 0.3
CO/C(=N/O)C(F)(F)/C=C/c1nnn[nH]1: 1.1
CO/C(=N\O)C(F)(F)/C=C/c1nnn[nH]1: 1.4

### C12H13NO2S (±0.3 kcal/mol)

C=C[C@@H](S/C=C/C)c1ccc([N+](=O)[O-])cc1: 0.0
C=C[C@@H](S/C=C\C)c1ccc([N+](=O)[O-])cc1: 0.2

### C6H5BrO (±0.4 kcal/mol)

Oc1ccccc1Br: 0.0
Oc1ccc(Br)cc1: 2.1
C=Cc1ccc(Br)o1: 31.1
C=Cc1cocc1Br: 34.6

### C6H8O2S (±0.19 kcal/mol)

CS[C@@H](C=O)/C=C/C=O: 0.0
CS[C@@H](C=O)/C=C\C=O: 2.2

### C6H13N3S (±0.2 kcal/mol)

C1NC[C@@H]2CNCS[C@@H]2N1: 0.0
C1NC[C@@H]2CNCS[C@H]2N1: 0.3

### C6H10N2O2S2 (±0.2 kcal/mol)

CS(=O)(=O)[C@@]1(N)C[C@H](C#N)CS1: 0.0
CS(=O)(=O)[C@@]1(N)C[C@@H](C#N)CS1: 0.5